# Bonds broken and formed, computed (isolated molecules, 298.15 K, bond dissociation enthalpies in kJ/mol, ±2 kJ/mol)

CC1(CO)OCCO1 + C → CCO + CC1OCCO1; broken C-C in CC1(CO)OCCO1 351, C-H in C 438; formed C-C in CCO 364, C-H in CC1OCCO1 391; ΔH 789 - 755 = 34 kJ/mol

NCC(N)NC(=O)c1ccccc1 + N → NN + NCCNC(=O)c1ccccc1; broken N-C in NCC(N)NC(=O)c1ccccc1 349, N-H in N 449; formed N-N in NN 274, C-H in NCCNC(=O)c1ccccc1 384; ΔH 798 - 658 = 140 kJ/mol

CCCOC(=O)C(O)Br + [H][H] → Br + CCCOC(=O)CO; broken Br-C in CCCOC(=O)C(O)Br 235, H-H in [H][H] 435; formed Br-H in Br 365, C-H in CCCOC(=O)CO 355; ΔH 670 - 720 = -50 kJ/mol